Tautomeric equilibria (computed, isolated molecules, 298.15 K, ±0.6 kcal/mol):

tautomer A                   tautomer B                   ΔH (A to B) (kcal/mol)  ΔG (A to B) (kcal/mol)
COC(=O)c1nc2cc(Cl)ccc2[nH]1  COC(=O)c1nc2ccc(Cl)cc2[nH]1  -0.2                    -0.1
COC(O)=C1N=c2ccc(Cl)cc2=N1   COC(=O)c1nc2ccc(Cl)cc2[nH]1  -27.5                   -28.1
COC(=O)C1N=c2ccc(Cl)cc2=N1   COC(=O)c1nc2ccc(Cl)cc2[nH]1  -34.7                   -34.3